Enthalpies of isomers, computed (gas phase, 298.15 K, machine-learned potential, ±0.19 kcal/mol)

**C8H11N**

isomer: enthalpy above the lowest of these (kcal/mol)
C=C/C=C/C=C/C=C/N: 0.0
C=C/C=C/C=C\C=C\N: 1.2
C=C/C=C/C=C/C=C\N: 0.4
C=C/C=C/C=C\C=C/N: 1.7

**C5H7BO3**

OB(O)C1=C[C@@H]1[C@H]1CO1: 0.0
OB(O)C1=C[C@@H]1[C@@H]1CO1: 3.1